Calculated bonds broken and formed (isolated molecules, 298.15 K, bond dissociation enthalpies in kcal/mol, ±0.6 kcal/mol)

O=C(CCl)NCCc1ccccc1 + ammonia (N) -> NCl + CC(=O)NCCc1ccccc1
Broken: Cl-C in O=C(CCl)NCCc1ccccc1 80.3, N-H in ammonia (N) 107.2
Formed: Cl-N in NCl 61.3, C-H in CC(=O)NCCc1ccccc1 98.4
ΔH = 187.5 - 159.7 = 27.8 kcal/mol

CC(C)(C)CC=CCC(C)(C)C + hydrogen fluoride (F) -> CC(C)(C)F + CC=CCC(C)(C)C
Broken: C-C in CC(C)(C)CC=CCC(C)(C)C 72.3, F-H in hydrogen fluoride (F) 136.3
Formed: C-F in CC(C)(C)F 116.8, C-H in CC=CCC(C)(C)C 87.0
ΔH = 208.6 - 203.8 = 4.8 kcal/mol

CC(=O)Oc1cc(C(=O)O)n[nH]1 + chlorine (ClCl) -> CC(=O)Oc1cc(Cl)n[nH]1 + O=C(O)Cl
Broken: C-C in CC(=O)Oc1cc(C(=O)O)n[nH]1 110.7, Cl-Cl in chlorine (ClCl) 57.8
Formed: C-Cl in CC(=O)Oc1cc(Cl)n[nH]1 99.5, C-Cl in O=C(O)Cl 84.1
ΔH = 168.5 - 183.6 = -15.1 kcal/mol